Calculated reaction enthalpies from bond strengths (isolated molecules, 298.15 K, bond dissociation enthalpies in kcal/mol, ±0.5 kcal/mol)

CC(=O)ON=CC1CC1 + ClCl -> Cl + O=C(CCl)ON=CC1CC1
Broken: H-C in CC(=O)ON=CC1CC1 98.7, Cl-Cl in ClCl 57.8
Formed: H-Cl in Cl 103.0, C-Cl in O=C(CCl)ON=CC1CC1 76.6
ΔH = 156.5 - 179.6 = -23.1 kcal/mol